## Computed tautomeric equilibria (isolated molecules, 298.15 K, from a machine-learned potential, ±0.02 eV)

| tautomer A | tautomer B | ΔH (A to B) (eV) | ΔG (A to B) (eV) | B at equilibrium (%) |
| --- | --- | --- | --- | --- |
| CC(=O)CC1C=CC(c2ccco2)C=C1 | CC(O)=CC1C=CC(c2ccco2)C=C1 | 0.386 | 0.412 | <1 |
| CC(=O)CC1C=CC(c2ccco2)C=C1 | C=C(O)CC1C=CC(c2ccco2)C=C1 | 0.520 | 0.547 | <1 |
| CC(=O)NC1C=CC(Cc2ccccc2)C=C1 | C=C(O)NC1C=CC(Cc2ccccc2)C=C1 | 1.126 | 1.158 | <1 |
| CC(=O)NC1C=CC(Cc2ccccc2)C=C1 | CC(O)=NC1C=CC(Cc2ccccc2)C=C1 | 0.747 | 0.754 | <1 |
| CC(=O)NC1C=CC(Cl)C=C1 | CC(O)=NC1C=CC(Cl)C=C1 | 0.605 | 0.638 | <1 |
| CC(=O)NC1C=CC(Cl)C=C1 | C=C(O)NC1C=CC(Cl)C=C1 | 1.074 | 1.109 | <1 |
| CC(=O)NC1C=CC(N)C=C1 | C=C(O)NC1C=CC(N)C=C1 | 1.078 | 1.120 | <1 |
| CC(=O)NC1C=CC(N)C=C1 | CC(O)=NC1C=CC(N)C=C1 | 0.622 | 0.638 | <1 |